Bond dissociation enthalpies (computed, isolated molecules, 298.15 K, from a machine-learned potential, ±0.02 eV)

**CCC(=O)OC(C)C**

| bond | radicals formed | bond dissociation enthalpy (eV) |
| --- | --- | --- |
| C-C | [CH3] + [CH2]C(=O)OC(C)C | 3.755 |
| C-C | C[CH]OC(=O)CC + [CH3] | 3.885 |
| C-O | CCC([O])=O + C[CH]C | 3.934 |
| C-C | [CH2]C + CC(C)O[C]=O | 4.021 |
| C-H | C[CH]C(=O)OC(C)C + [H] | 4.060 |
| C-H | CCC(=O)O[C](C)C + [H] | 4.304 |
| C-O | CC[C]=O + CC(C)[O] | 4.393 |
| C-H | [CH2]CC(=O)OC(C)C + [H] | 4.413 |
| C-H | [CH2]C(C)OC(=O)CC + [H] | 4.461 |

**CCC(=O)OC(C)CC(C)=O**

| bond | radicals formed | bond dissociation enthalpy (eV) |
| --- | --- | --- |
| C-C | C[CH]OC(=O)CC + [CH2]C(C)=O | 3.613 |
| C-C | [CH2]C(C)OC(=O)CC + C[C]=O | 3.661 |
| C-C | CCC(=O)OC(C)C[C]=O + [CH3] | 3.685 |
| C-C | [CH3] + [CH2]C(=O)OC(C)CC(C)=O | 3.755 |
| C-C | CCC(=O)O[CH]CC(C)=O + [CH3] | 3.918 |
| C-O | CCC([O])=O + C[CH]CC(C)=O | 3.922 |
| C-C | [CH2]C + CC(=O)CC(C)O[C]=O | 4.034 |
| C-H | CCC(=O)OC(C)[CH]C(C)=O + [H] | 4.059 |
| C-H | C[CH]C(=O)OC(C)CC(C)=O + [H] | 4.069 |
| C-H | [CH2]C(=O)CC(C)OC(=O)CC + [H] | 4.182 |
| C-H | CCC(=O)O[C](C)CC(C)=O + [H] | 4.284 |
| C-O | CC[C]=O + CC(=O)CC(C)[O] | 4.386 |
| C-H | [CH2]CC(=O)OC(C)CC(C)=O + [H] | 4.419 |
| C-H | [CH2]C(CC(C)=O)OC(=O)CC + [H] | 4.468 |

**CCC(=O)OC(C)CCl**

| bond | radicals formed | bond dissociation enthalpy (eV) |
| --- | --- | --- |
| C-Cl | [CH2]C(C)OC(=O)CC + [Cl] | 3.684 |
| C-C | [CH3] + [CH2]C(=O)OC(C)CCl | 3.761 |
| C-C | C[CH]OC(=O)CC + [CH2]Cl | 3.782 |
| C-O | CCC([O])=O + C[CH]CCl | 3.829 |
| C-C | CCC(=O)O[CH]CCl + [CH3] | 3.832 |
| C-C | [CH2]C + CC(CCl)O[C]=O | 4.064 |
| C-H | C[CH]C(=O)OC(C)CCl + [H] | 4.068 |
| C-H | CCC(=O)O[C](C)CCl + [H] | 4.205 |
| C-H | CCC(=O)OC(C)[CH]Cl + [H] | 4.247 |
| C-O | CC[C]=O + CC([O])CCl | 4.365 |
| C-H | [CH2]CC(=O)OC(C)CCl + [H] | 4.416 |
| C-H | [CH2]C(CCl)OC(=O)CC + [H] | 4.497 |

**CCC(C)OC(=O)CC(C)C**

| bond | radicals formed | bond dissociation enthalpy (eV) |
| --- | --- | --- |
| C-C | [CH2]C(=O)OC(C)CC + C[CH]C | 3.679 |
| C-C | [CH2]C + C[CH]OC(=O)CC(C)C | 3.852 |
| C-C | C[CH]CC(=O)OC(C)CC + [CH3] | 3.867 |
| C-C | CC[CH]OC(=O)CC(C)C + [CH3] | 3.912 |
| C-O | C[CH]CC + CC(C)CC([O])=O | 3.945 |
| C-C | [CH3] + [CH2]C(C)OC(=O)CC(C)C | 3.946 |
| C-C | CCC(C)O[C]=O + [CH2]C(C)C | 4.048 |
| C-H | CCC(C)OC(=O)[CH]C(C)C + [H] | 4.099 |
| C-H | CCC(C)OC(=O)C[C](C)C + [H] | 4.211 |
| C-H | CC[C](C)OC(=O)CC(C)C + [H] | 4.318 |
| C-H | C[CH]C(C)OC(=O)CC(C)C + [H] | 4.330 |
| C-O | CCC(C)[O] + CC(C)C[C]=O | 4.401 |
| C-H | [CH2]CC(C)OC(=O)CC(C)C + [H] | 4.421 |
| C-H | [CH2]C(C)CC(=O)OC(C)CC + [H] | 4.426 |
| C-H | [CH2]C(CC)OC(=O)CC(C)C + [H] | 4.462 |

**CCC(C)OC(=O)CCl**

| bond | radicals formed | bond dissociation enthalpy (eV) |
| --- | --- | --- |
| C-Cl | [CH2]C(=O)OC(C)CC + [Cl] | 3.318 |
| C-C | CCC(C)O[C]=O + [CH2]Cl | 3.775 |
| C-C | [CH2]C + C[CH]OC(=O)CCl | 3.872 |
| C-C | CC[CH]OC(=O)CCl + [CH3] | 3.933 |
| C-C | [CH3] + [CH2]C(C)OC(=O)CCl | 3.944 |
| C-H | CCC(C)OC(=O)[CH]Cl + [H] | 3.971 |
| C-O | C[CH]CC + [O]C(=O)CCl | 3.995 |
| C-H | C[CH]C(C)OC(=O)CCl + [H] | 4.330 |
| C-H | CC[C](C)OC(=O)CCl + [H] | 4.335 |
| C-O | CCC(C)[O] + O=[C]CCl | 4.335 |
| C-H | [CH2]CC(C)OC(=O)CCl + [H] | 4.424 |
| C-H | [CH2]C(CC)OC(=O)CCl + [H] | 4.463 |

**COC(=O)CC(=O)OC(C)C**

| bond | radicals formed | bond dissociation enthalpy (eV) |
| --- | --- | --- |
| C-C | [CH2]C(=O)OC + CC(C)O[C]=O | 3.759 |
| C-C | CO[C]=O + [CH2]C(=O)OC(C)C | 3.798 |
| C-O | [CH3] + CC(C)OC(=O)CC([O])=O | 3.837 |
| C-C | C[CH]OC(=O)CC(=O)OC + [CH3] | 3.907 |
| C-O | COC(=O)CC([O])=O + C[CH]C | 4.001 |
| C-H | COC(=O)[CH]C(=O)OC(C)C + [H] | 4.184 |
| C-H | COC(=O)CC(=O)O[C](C)C + [H] | 4.300 |
| C-H | [CH2]OC(=O)CC(=O)OC(C)C + [H] | 4.321 |
| C-O | C[O] + CC(C)OC(=O)C[C]=O | 4.340 |
| C-O | COC(=O)C[C]=O + CC(C)[O] | 4.410 |
| C-H | [CH2]C(C)OC(=O)CC(=O)OC + [H] | 4.464 |

**COC(=O)CC(C)OC(=O)CC(C)(C)C**

| bond | radicals formed | bond dissociation enthalpy (eV) |
| --- | --- | --- |
| C-C | [CH2]C(=O)OC(C)CC(=O)OC + C[C](C)C | 3.650 |
| C-C | [CH2]C(=O)OC + C[CH]OC(=O)CC(C)(C)C | 3.738 |
| C-C | COC(=O)CC(C)OC(=O)C[C](C)C + [CH3] | 3.816 |
| C-O | [CH3] + CC(CC([O])=O)OC(=O)CC(C)(C)C | 3.831 |
| C-O | C[CH]CC(=O)OC + CC(C)(C)CC([O])=O | 3.943 |
| C-C | COC(=O)C[CH]OC(=O)CC(C)(C)C + [CH3] | 3.948 |
| C-C | COC(=O)CC(C)O[C]=O + [CH2]C(C)(C)C | 4.099 |
| C-C | CO[C]=O + [CH2]C(C)OC(=O)CC(C)(C)C | 4.135 |
| C-H | COC(=O)CC(C)OC(=O)[CH]C(C)(C)C + [H] | 4.176 |
| C-H | COC(=O)[CH]C(C)OC(=O)CC(C)(C)C + [H] | 4.204 |
| C-H | [CH2]OC(=O)CC(C)OC(=O)CC(C)(C)C + [H] | 4.324 |
| C-H | COC(=O)C[C](C)OC(=O)CC(C)(C)C + [H] | 4.378 |
| C-O | C[O] + CC(C[C]=O)OC(=O)CC(C)(C)C | 4.400 |
| C-O | COC(=O)CC(C)[O] + CC(C)(C)C[C]=O | 4.407 |
| C-H | [CH2]C(C)(C)CC(=O)OC(C)CC(=O)OC + [H] | 4.450 |
| C-H | [CH2]C(CC(=O)OC)OC(=O)CC(C)(C)C + [H] | 4.490 |

**COC(=O)CC(C)OC(=O)C[N+](=O)[O-]**

| bond | radicals formed | bond dissociation enthalpy (eV) |
| --- | --- | --- |
| C-N | [CH2]C(=O)OC(C)CC(=O)OC + O=[N+][O-] | 2.275 |
| C-C | [CH2]C(=O)OC + C[CH]OC(=O)C[N+](=O)[O-] | 3.740 |
| C-C | COC(=O)CC(C)O[C]=O + [CH2][N+](=O)[O-] | 3.833 |
| C-O | [CH3] + CC(CC([O])=O)OC(=O)C[N+](=O)[O-] | 3.864 |
| C-C | COC(=O)C[CH]OC(=O)C[N+](=O)[O-] + [CH3] | 3.993 |
| C-C | CO[C]=O + [CH2]C(C)OC(=O)C[N+](=O)[O-] | 4.094 |
| C-O | C[CH]CC(=O)OC + [O]C(=O)C[N+](=O)[O-] | 4.110 |
| C-H | COC(=O)[CH]C(C)OC(=O)C[N+](=O)[O-] + [H] | 4.185 |
| C-H | COC(=O)C[C](C)OC(=O)C[N+](=O)[O-] + [H] | 4.323 |
| C-H | [CH2]OC(=O)CC(C)OC(=O)C[N+](=O)[O-] + [H] | 4.324 |
| C-H | COC(=O)CC(C)OC(=O)[CH][N+](=O)[O-] + [H] | 4.324 |
| C-O | C[O] + CC(C[C]=O)OC(=O)C[N+](=O)[O-] | 4.395 |
| C-O | COC(=O)CC(C)[O] + O=[C]C[N+](=O)[O-] | 4.425 |
| C-H | [CH2]C(CC(=O)OC)OC(=O)C[N+](=O)[O-] + [H] | 4.478 |